Calculated positions (bohr), a relaxed molecule. Atoms in no particular order

H1: at (3.222, -2.881, 7.117)
H2: at (-2.895, 5.153, -4.629)
C3: at (-2.793, 1.232, -5.617)
C4: at (0.854, -0.140, 1.334)
H5: at (-4.901, 3.225, -2.805)
H6: at (5.088, -5.663, 6.661)
O7: at (5.729, -2.229, 2.549)
C8: at (0.875, -2.567, 2.020)
H9: at (0.886, 3.425, -2.286)
C10: at (-1.373, 1.229, 0.438)
H11: at (-3.441, 4.757, 1.382)
H12: at (-3.056, -0.608, -4.710)
H13: at (-4.254, 1.438, -7.051)
C14: at (3.385, -4.656, 6.102)
H15: at (1.734, -5.844, 6.389)
H16: at (-0.768, -3.785, 1.990)
H17: at (2.632, 0.885, 1.403)
O18: at (3.825, -6.414, 1.560)
C19: at (-1.575, 4.035, 0.977)
H20: at (-0.062, 4.883, 2.053)
C21: at (-1.039, 3.167, -1.646)
C22: at (-3.028, 3.330, -3.672)
S23: at (3.722, -4.028, 2.842)
O24: at (-0.454, 1.310, -6.930)
H25: at (-3.128, 0.178, 0.409)
H26: at (0.817, 0.564, -5.878)

SMILES: CS(=O)(=O)/C=C/[C@H]1C[C@@H]1CCO